**Computed electron affinities of radicals (gas phase, 298.15 K, ±3 kJ/mol)**

| radical | anion | electron affinity (kJ/mol) |
| --- | --- | --- |
| CCN([CH]S(C)(=O)=O)c1c(Br)c(N)nn1C(C)(C)OCBr | CCN([CH-]S(C)(=O)=O)c1c(Br)c(N)nn1C(C)(C)OCBr | 192 |
| CCN(CS(C)(=O)=O)c1c(Br)c([NH])nn1C(C)(C)OCBr | CCN(CS(C)(=O)=O)c1c(Br)c([NH-])nn1C(C)(C)OCBr | 220 |
| [CH2]S(=O)(=O)CN(CC)c1c(Br)c(N)nn1C(C)(C)OCBr | [CH2-]S(=O)(=O)CN(CC)c1c(Br)c(N)nn1C(C)(C)OCBr | 258 |